## Proton affinities, calculated (isolated molecules, 298.15 K, from a machine-learned potential, ±0.7 kcal/mol)

### C#Cc1noc(NCC(C2CCCS2)S(N)(=O)=O)n1

ion formed: atom, proton affinity (kcal/mol)
C#Cc1noc(NCC(C2CCCS2)S(N)(=O)=O)[nH+]1: N, 218.5
C#Cc1nc(NCC(C2CCCS2)S(N)(=O)=O)o[nH+]1: N, 211.3
C#Cc1noc(NCC(C2CCC[SH+]2)S(N)(=O)=O)n1: S, 204.9
C#Cc1noc([NH2+]CC(C2CCCS2)S(N)(=O)=O)n1: N, 200.8

### C#Cc1nsc(S(N)(=O)=O)c1C(S)Nc1nnsn1

C#Cc1nsc(S(N)(=O)=O)c1C(S)Nc1nsn[nH+]1: N, 214.1
C#Cc1nsc(S(N)(=O)=O)c1C(S)Nc1nns[nH+]1: N, 209.7
C#Cc1[nH+]sc(S(N)(=O)=O)c1C(S)Nc1nnsn1: N, 209.4
C#Cc1nsc(S(N)(=O)=O)c1C(S)[NH2+]c1nnsn1: N, 204.6
C#Cc1nsc(S(N)(=O)=O)c1C(S)Nc1n[nH+]sn1: N, 201.4

### C#Cc1oc(F)nc1O

C#Cc1oc(F)[nH+]c1O: N, 198.2
C#Cc1oc(F)nc1[OH2+]: O, 161.2

### C#Cc1oc(OCC)c(C#N)c1C(N)SC

C#Cc1oc(OCC)c(C#N)c1C([NH3+])SC: N, 220.4
C#Cc1oc(OCC)c(C#[NH+])c1C(N)SC: N, 208.8
C#Cc1oc([OH+]CC)c(C#N)c1C(N)SC: O, 174.0

### C#Cc1ocnc1CNC1CNCC(O)C1C(C)=O

C#Cc1ocnc1C[NH2+]C1CNCC(O)C1C(C)=O: N, 233.6
C#Cc1ocnc1CNC1C[NH2+]CC(O)C1C(C)=O: N, 231.0
C#Cc1oc[nH+]c1CNC1CNCC(O)C1C(C)=O: N, 227.3

### C#Cc1oncc1O

C#Cc1o[nH+]cc1O: N, 202.4
C#Cc1oncc1[OH2+]: O, 161.6

### C#Cc1snc([N+](=O)[O-])c1C=Nc1cnccc1C=C

C#Cc1snc([N+](=O)[O-])c1C=Nc1c[nH+]ccc1C=C: N, 227.3
C#Cc1snc([N+](=O)[O-])c1C=[NH+]c1cnccc1C=C: N, 220.8
C#Cc1s[nH+]c([N+](=O)[O-])c1C=Nc1cnccc1C=C: N, 197.5

### C#Cc1snnc1N(C)C(NC(C)=O)C(F)F

C#Cc1sn[nH+]c1N(C)C(NC(C)=O)C(F)F: N, 224.8
C#Cc1snnc1[NH+](C)C(NC(C)=O)C(F)F: N, 215.5
C#Cc1snnc1N(C)C(NC(C)=[OH+])C(F)F: O, 214.5
C#Cc1s[nH+]nc1N(C)C(NC(C)=O)C(F)F: N, 211.8

### C#Cn1c(C#N)nc2nc(C(=O)OC)cc(C#N)c21

C#Cn1c(C#N)nc2[nH+]c(C(=O)OC)cc(C#N)c21: N, 212.0
C#Cn1c(C#N)nc2nc(C(=[OH+])OC)cc(C#N)c21: O, 202.4
C#Cn1c(C#N)[nH+]c2nc(C(=O)OC)cc(C#N)c21: N, 202.0
C#Cn1c(C#N)nc2nc(C(=O)[OH+]C)cc(C#N)c21: O, 185.2
C#Cn1c(C#N)nc2nc(C(=O)OC)cc(C#[NH+])c21: N, 181.6
C#Cn1c(C#[NH+])nc2nc(C(=O)OC)cc(C#N)c21: N, 179.3

### C#Cn1cc(NC(=O)c2ncn(CBr)n2)c(C(=O)CC(F)(F)F)c1

C#Cn1cc(NC(=[OH+])c2ncn(CBr)n2)c(C(=O)CC(F)(F)F)c1: O, 221.7
C#Cn1cc(NC(=O)c2nn(CBr)c[nH+]2)c(C(=O)CC(F)(F)F)c1: N, 219.8
C#Cn1cc(NC(=O)c2ncn(CBr)[nH+]2)c(C(=O)CC(F)(F)F)c1: N, 210.4

### C#Cn1cc(P(C)C)nn1

C#Cn1cc([PH+](C)C)nn1: P, 222.3
C#Cn1cc(P(C)C)[nH+]n1: N, 215.7
C#Cn1cc(P(C)C)n[nH+]1: N, 203.4